## Acidities (calculated, isolated molecules, 298.15 K, ±2 kJ/mol)

### FC(F)(F)C1CCN(S)CC1

{"ion_formed": "FC(F)(F)C1CCN([S-])CC1", "atom": "S", "deprotonation_enthalpy_kj_per_mol": 1446.4}

### FC(F)(F)C1CCNCC1

{"ion_formed": "FC(F)(F)C1CC[N-]CC1", "atom": "N", "deprotonation_enthalpy_kj_per_mol": 1601.0}